Calculated positions (Å), a relaxed molecule. Atoms in no particular order

{"atoms": ["H", "O", "H", "H", "C", "N", "H", "H", "C", "H", "N", "H", "O", "H", "C"],
 "positions": [[-0.08, 1.313, -0.205], [-0.368, 0.494, 2.697], [-1.468, -1.225, -1.263], [1.564, 0.362, 2.003], [-0.434, -0.896, -1.364], [0.274, 0.603, 0.416], [-1.07, 0.266, -2.923], [-0.407, -0.467, 2.645], [0.628, 0.88, 1.788], [0.51, 0.443, -2.593], [-0.399, 0.319, -2.171], [0.768, 1.95, 1.897], [0.274, -1.622, 0.802], [0.129, -1.737, -1.774], [0.077, -0.68, 0.048]]}

SMILES: NCC(=O)NCO